# Isomers, computed (isolated molecules, 298.15 K)

## C14H15NO3 (±0.8 kcal/mol)

isomer	enthalpy above the lowest of these (kcal/mol)
C=CC[C@@H]1CC[C@@H](c2ccc([N+](=O)[O-])cc2)C1=O	74.5
COc1ccc([C@@H]2C(=O)NC(=O)[C@H]2C2CC2)cc1	8.7
CCOc1cc2c(CO)cncc2cc1C(C)=O	9.6
C=C(C)[C@@H]1C(=O)NC(=O)[C@H]1c1ccc(OC)cc1	0.0
C=C/C=C(/C(=O)C(C)C)c1ccc([N+](=O)[O-])cc1	83.0

## C16H26FNO (±0.3 kcal/mol)

isomer	enthalpy above the lowest of these (kcal/mol)
F[C@@H]1CC[C@@H]2CCCC[C@@]2(/C=C\[C@@H]2CCCCN2)O1	4.7
F[C@@H]1CC[C@H]2CCCC[C@@]2(/C=C/[C@@H]2CCCCN2)O1	0.0
F[C@@H]1CC[C@@H]2CCCC[C@@]2(/C=C\[C@H]2CCCCN2)O1	1.8